A relaxed molecule: calculated positions (bohr); atoms in the order of the SMILES, hydrogens last

# NCC(=O)Cc1cccs1

| atom | x (bohr) | y (bohr) | z (bohr) |
| --- | --- | --- | --- |
| N1 | -5.933 | -0.482 | 1.333 |
| C2 | -3.806 | -0.816 | -0.348 |
| C3 | -1.653 | -2.428 | 0.657 |
| O4 | -1.764 | -3.474 | 2.688 |
| C5 | 0.681 | -2.624 | -1.006 |
| C6 | 2.151 | -0.200 | -0.874 |
| C7 | 3.189 | 0.904 | 1.222 |
| C8 | 4.382 | 3.249 | 0.679 |
| C9 | 4.218 | 3.889 | -1.816 |
| S10 | 2.621 | 1.640 | -3.505 |
| H11 | -5.349 | 0.400 | 2.926 |
| H12 | -6.555 | -2.196 | 1.911 |
| H13 | -4.444 | -1.684 | -2.113 |
| H14 | -3.033 | 1.021 | -0.880 |
| H15 | 1.813 | -4.203 | -0.328 |
| H16 | 0.118 | -3.002 | -2.953 |
| H17 | 3.089 | 0.062 | 3.079 |
| H18 | 5.323 | 4.405 | 2.072 |
| H19 | 4.958 | 5.541 | -2.744 |